**Bond lengths and angles of CC(C)[C@@H]1C[C@@H](CO)[C@@H](Cl)N[C@H]1Cl (calculated, gas phase, atoms numbered as in the SMILES, hydrogens last)**

bond      length (Å)
C1-C2     1.527
C2-C3     1.526
C2-C4     1.543
C4-C5     1.528
C5-C6     1.521
C6-C7     1.516
C7-O8     1.423
C6-C9     1.517
C9-Cl10   1.850
C9-N11    1.418
N11-C12   1.422
C12-Cl13  1.845
C12-C4    1.526
C1-H14    1.092
C1-H15    1.090
C1-H16    1.089
C2-H17    1.093
C3-H18    1.089
C3-H19    1.092
C3-H20    1.090
C4-H21    1.092
C5-H22    1.093
C5-H23    1.087
C6-H24    1.095
C7-H25    1.091
C7-H26    1.095
O8-H27    0.958
C9-H28    1.086
N11-H29   1.008
C12-H30   1.083

angle        value (degrees)
C1-C2-C3     109.2
C1-C2-C4     110.8
C3-C2-C4     111.7
C2-C4-C5     114.4
C2-C4-C12    110.4
C5-C4-C12    108.3
C4-C5-C6     110.7
C5-C6-C7     112.5
C5-C6-C9     110.2
C7-C6-C9     113.1
C6-C7-O8     106.3
C6-C9-Cl10   110.0
C6-C9-N11    111.3
Cl10-C9-N11  113.3